Conformers of O/C=C\c1cccc(C2CC2)c1, computed (isolated molecules, atoms numbered as in the SMILES, hydrogens last, machine-learned potential, ±0.004 eV):

conformer: shape, relative energy (eV)
1: H13-O1-C2-C3 5°; C2-C3-C4-C5 41°; C7-C8-C9-C10 -35°, 0.000
2: H13-O1-C2-C3 -5°; C2-C3-C4-C5 140°; C7-C8-C9-C10 123°, 0.043
3: H13-O1-C2-C3 5°; C2-C3-C4-C5 42°; C7-C8-C9-C10 130°, 0.045
4: H13-O1-C2-C3 178°; C2-C3-C4-C5 -179°; C7-C8-C9-C10 38°, 0.051
5: H13-O1-C2-C3 179°; C2-C3-C4-C5 -1°; C7-C8-C9-C10 36°, 0.052